**Effects of one substituent, computed (gas phase, 298.15 K, ±0.02 eV)**

Bond dissociation enthalpy:

substituent: molecule, product, bond dissociation enthalpy (eV)
- methylthio: CSCCC(Br)Cc1ccccc1, CSCC[CH]Cc1ccccc1 + [Br], 3.056
- carbamoyl: NC(=O)CCC(Br)Cc1ccccc1, NC(=O)CC[CH]Cc1ccccc1 + [Br], 3.096
- bromo: BrCCC(Br)Cc1ccccc1, BrCC[CH]Cc1ccccc1 + [Br], 3.124
- isopropenyl: C=C(C)CCC(Br)Cc1ccccc1, C=C(C)CC[CH]Cc1ccccc1 + [Br], 3.128
- methyl: CCCC(Br)Cc1ccccc1, CCC[CH]Cc1ccccc1 + [Br], 3.134
- H: CCC(Br)Cc1ccccc1, CC[CH]Cc1ccccc1 + [Br], 3.135
- methoxy: COCCC(Br)Cc1ccccc1, COCC[CH]Cc1ccccc1 + [Br], 3.158

Deprotonation enthalpy:

substituent: molecule, product, deprotonation enthalpy (eV)
- carboxy: CCOC(=O)NCC(=O)O, CCOC(=O)[N-]CC(=O)O, 14.833
- carbamoyl: CCOC(=O)NCC(N)=O, CCOC(=O)[N-]CC(N)=O, 15.147
- hydroxymethyl: CCOC(=O)NCCO, CCOC(=O)[N-]CCO, 15.292
- fluoro: CCOC(=O)NCF, CCOC(=O)[N-]CF, 15.353
- methylthio: CCOC(=O)NCSC, CCOC(=O)[N-]CSC, 15.363
- hydroxy: CCOC(=O)NCO, CCOC(=O)[N-]CO, 15.388
- methoxycarbonyl: CCOC(=O)NCC(=O)OC, CCOC(=O)[N-]CC(=O)OC, 15.469
- ethyl: CCCNC(=O)OCC, CCC[N-]C(=O)OCC, 15.640

Proton affinity:

substituent: molecule, product, proton affinity (eV)
- formyl: N=C(C=O)Cc1ccccc1, [NH2+]=C(C=O)Cc1ccccc1, 9.350
- H: N=CCc1ccccc1, [NH2+]=CCc1ccccc1, 9.698
- ethynyl: C#CC(=N)Cc1ccccc1, C#CC(=[NH2+])Cc1ccccc1, 9.764
- methoxy: COC(=N)Cc1ccccc1, COC(=[NH2+])Cc1ccccc1, 9.882
- 4-fluorophenyl: N=C(Cc1ccccc1)c1ccc(F)cc1, [NH2+]=C(Cc1ccccc1)c1ccc(F)cc1, 10.032
- allyl: C=CCC(=N)Cc1ccccc1, C=CCC(=[NH2+])Cc1ccccc1, 10.093
- phenoxy: N=C(Cc1ccccc1)Oc1ccccc1, [NH2+]=C(Cc1ccccc1)Oc1ccccc1, 10.106
- amino: N=C(N)Cc1ccccc1, NC(=[NH2+])Cc1ccccc1, 10.311